# Bonds broken and formed (calculated, gas phase, 298.15 K, bond dissociation enthalpies in kJ/mol, from a machine-learned potential, ±2 kJ/mol)

CCNC(=O)C(N)CC + C -> CCNC(=O)C(N)C(C)C + [H][H]; broken C-H in CCNC(=O)C(N)CC 415.7, C-H in C 438.0; formed C-C in CCNC(=O)C(N)C(C)C 372.7, H-H in [H][H] 435.4; ΔH 853.7 - 808.1 = 45.6 kJ/mol

CCNC(=O)C(N)CN + CCl -> C + NCC(N)C(=O)NCCCl; broken H-C in CCNC(=O)C(N)CN 425.5, C-Cl in CCl 349.7; formed H-C in C 438.0, C-Cl in NCC(N)C(=O)NCCCl 360.0; ΔH 775.2 - 798.0 = -22.8 kJ/mol

CCNC(=O)C(N)CO + ClCl -> CC(Cl)NC(=O)C(N)CO + Cl; broken C-H in CCNC(=O)C(N)CO 386.9, Cl-Cl in ClCl 242.0; formed C-Cl in CC(Cl)NC(=O)C(N)CO 329.9, H-Cl in Cl 431.1; ΔH 628.9 - 761.0 = -132.1 kJ/mol

CCNC(=O)C(N)OC(C)=O + S -> CC(=O)OC(N)S + CCNC=O; broken C-C in CCNC(=O)C(N)OC(C)=O 359.0, S-H in S 380.5; formed C-S in CC(=O)OC(N)S 298.6, C-H in CCNC=O 393.9; ΔH 739.5 - 692.5 = 47.0 kJ/mol